Bond dissociation enthalpy by substituent (calculated, isolated molecules, 298.15 K, ±0.4 kcal/mol):

substituent	molecule	product	bond dissociation enthalpy (kcal/mol)
vinyl	C=CCCC(F)Br	[CH2]C=C + [CH2]C(F)Br	74.8
4-(trifluoromethyl)phenyl	FC(Br)CCc1ccc(C(F)(F)F)cc1	[CH2]C(F)Br + [CH2]c1ccc(C(F)(F)F)cc1	77.4
mercapto	FC(Br)CCS	[CH2]C(F)Br + [CH2]S	82.8
ethyl	CCCCC(F)Br	[CH2]CC + [CH2]C(F)Br	88.9
H	CCC(F)Br	[CH3] + [CH2]C(F)Br	89.5
methylsulfonyl	CS(=O)(=O)CCC(F)Br	[CH2]S(C)(=O)=O + [CH2]C(F)Br	91.7